Relaxed molecules, computed positions (Å). Atoms in the order of the SMILES, hydrogens last

C#CCN(C=O)Cc1ccc(C#N)cc1

atom x y z
C1 -3.778 -0.394 1.748
C2 -2.990 -0.792 0.928
C3 -2.009 -1.251 -0.060
N4 -0.770 -1.680 0.553
C5 -0.268 -2.922 0.329
O6 0.821 -3.308 0.703
C7 0.011 -0.703 1.293
C8 0.682 0.288 0.377
C9 0.240 1.605 0.301
C10 0.847 2.508 -0.562
C11 1.908 2.084 -1.361
C12 2.542 3.011 -2.255
N13 3.051 3.760 -2.978
C14 2.358 0.762 -1.295
C15 1.745 -0.128 -0.429
H16 -4.480 -0.053 2.468
H17 -1.815 -0.443 -0.770
H18 -2.418 -2.089 -0.624
H19 -0.963 -3.561 -0.234
H20 0.752 -1.263 1.859
H21 -0.653 -0.189 1.988
H22 -0.584 1.930 0.925
H23 0.507 3.531 -0.622
H24 3.184 0.448 -1.916
H25 2.087 -1.153 -0.366

C=CC/C(O)=C\S

atom x y z
C1 -2.268 -1.022 -0.705
C2 -0.987 -1.086 -0.343
C3 0.043 -0.064 -0.727
C4 0.456 0.752 0.464
O5 -0.567 1.277 1.198
C6 1.709 1.039 0.842
S7 3.117 0.613 -0.120
H8 -2.981 -1.769 -0.389
H9 -2.629 -0.227 -1.345
H10 -0.650 -1.894 0.297
H11 -0.377 0.606 -1.482
H12 0.926 -0.538 -1.148
H13 -1.378 0.817 0.954
H14 1.857 1.657 1.717
H15 3.728 -0.157 0.789

C=C[C@@H](F)C[C@@H](C=C)NC(C)=O

atom x y z
C1 -1.758 3.007 -2.391
C2 -1.435 1.721 -2.273
C3 -0.929 1.122 -1.006
F4 -1.800 0.071 -0.647
C5 0.472 0.561 -1.143
C6 1.053 -0.050 0.137
C7 1.088 0.963 1.252
C8 0.521 0.822 2.447
N9 0.365 -1.271 0.491
C10 1.036 -2.357 0.955
C11 0.179 -3.554 1.287
O12 2.248 -2.375 1.094
H13 -1.688 3.680 -1.545
H14 -2.094 3.421 -3.330
H15 -1.512 1.049 -3.119
H16 -0.979 1.846 -0.192
H17 0.481 -0.188 -1.938
H18 1.117 1.383 -1.460
H19 2.083 -0.345 -0.070
H20 1.635 1.872 1.024
H21 -0.019 -0.077 2.709
H22 0.600 1.597 3.194
H23 -0.633 -1.303 0.393
H24 0.534 -4.403 0.706
H25 -0.878 -3.396 1.085
H26 0.315 -3.794 2.338

CC(=C=O)C(N)=O

atom x y z
C1 0.843 -0.140 -1.554
C2 0.050 0.265 -0.339
C3 -0.475 1.470 -0.228
O4 -0.940 2.527 -0.112
C5 -0.201 -0.747 0.709
N6 -0.854 -0.334 1.843
O7 0.131 -1.903 0.537
H8 1.828 -0.489 -1.253
H9 0.340 -0.957 -2.066
H10 0.958 0.693 -2.243
H11 -0.803 0.628 2.125
H12 -0.876 -1.013 2.582

O=CCC(=O)OC(=O)CCO

atom x y z
O1 -1.058 -0.906 1.308
C2 -0.072 -1.135 1.966
C3 1.286 -1.440 1.402
C4 1.361 -1.514 -0.102
O5 1.771 -2.472 -0.682
O6 0.888 -0.463 -0.857
C7 0.704 0.816 -0.372
O8 1.183 1.212 0.649
C9 -0.138 1.596 -1.333
C10 -1.561 1.044 -1.441
O11 -2.298 1.233 -0.256
H12 -0.124 -1.148 3.066
H13 1.607 -2.411 1.780
H14 1.976 -0.685 1.781
H15 0.336 1.544 -2.315
H16 -0.164 2.628 -0.993
H17 -2.078 1.594 -2.224
H18 -1.528 -0.009 -1.729
H19 -2.088 0.516 0.351

CC(C)(C)C[C@@H](Cl)C=O

atom x y z
C1 -1.177 0.883 0.578
C2 -0.457 0.164 -0.561
C3 -1.135 -1.179 -0.828
C4 -0.543 1.020 -1.823
C5 1.038 -0.037 -0.261
C6 1.374 -0.854 0.979
Cl7 3.105 -1.337 0.914
C8 1.264 -0.079 2.272
O9 0.583 -0.422 3.204
H10 -1.236 0.271 1.476
H11 -2.197 1.125 0.278
H12 -0.675 1.819 0.833
H13 -2.166 -1.021 -1.146
H14 -0.620 -1.727 -1.619
H15 -1.162 -1.807 0.062
H16 -0.035 0.538 -2.660
H17 -1.584 1.180 -2.105
H18 -0.081 1.997 -1.665
H19 1.497 -0.537 -1.116
H20 1.528 0.938 -0.171
H21 0.799 -1.772 1.057
H22 1.881 0.836 2.307